## Conformers of CN(C)[C@H]1CC[C@H](S)CC1, calculated (gas phase, atoms numbered as in the SMILES, hydrogens last, from a machine-learned potential, ±0.1 kcal/mol)

conformer,shape,ΔE (kcal/mol)
1,C1-N2-C4-C5 58°; C6-C7-S8-H23 -64°; N2 on C4 equatorial; S8 on C7 equatorial,0.00
2,C1-N2-C4-C5 -53°; C6-C7-S8-H23 -64°; N2 on C4 equatorial; S8 on C7 equatorial,0.04
3,C1-N2-C4-C5 73°; C6-C7-S8-H23 59°; N2 on C4 equatorial; S8 on C7 equatorial,0.22
4,C1-N2-C4-C5 -72°; C6-C7-S8-H23 58°; N2 on C4 equatorial; S8 on C7 equatorial,0.22
5,C1-N2-C4-C5 69°; C6-C7-S8-H23 64°,5.26